Computed molecules in contact (gas phase, best geometry found, against the relaxed molecules far apart, from a machine-learned potential, ±0.4 kJ/mol)

pair: binding energy (kJ/mol), closest contact
[SiH3]c1cnc[nH]1 with CNC(C)=O: 39.3, H···O 1.86 Å
[C-]#[N+]CC#N with CCO: 21.9, H···O 2.10 Å
F with c1cc[nH]c1: 26.2, H···C 2.19 Å